## Computed bond dissociation enthalpies (gas phase, 298.15 K, some bonds left out, ±0.5 kcal/mol)

### CCc1nnccc1F

bond	radicals formed	bond dissociation enthalpy (kcal/mol)
C-F	CCc1[c]ccnn1 + [F]	123.8
C-H	CCc1nnc[c]c1F + [H]	113.9
C-H	CCc1nn[c]cc1F + [H]	109.2
C-H	[CH2]Cc1nnccc1F + [H]	102.2
C-C	[CH2]C + Fc1[c]nncc1	101.9
C-C	[CH3] + [CH2]c1nnccc1F	79.9

### CCc1nnno1

bond	radicals formed	bond dissociation enthalpy (kcal/mol)
C-H	[CH2]Cc1nnno1 + [H]	102.8
C-H	C[CH]c1nnno1 + [H]	90.5
C-C	[CH3] + [CH2]c1nnno1	82.9

### CCc1nnns1

bond	radicals formed	bond dissociation enthalpy (kcal/mol)
C-C	[CH2]C + [c]1nnns1	108.3
C-H	[CH2]Cc1nnns1 + [H]	101.9
C-H	C[CH]c1nnns1 + [H]	88.2
C-C	[CH3] + [CH2]c1nnns1	80.4

### CCc1noc(C(N)(F)NN)n1

bond	radicals formed	bond dissociation enthalpy (kcal/mol)
C-C	[CH2]C + NNC(N)(F)c1n[c]no1	112.9
N-H	CCc1noc(C([NH])(F)NN)n1 + [H]	107.5
C-C	CCc1n[c]on1 + NN[C](N)F	106.4
C-H	[CH2]Cc1noc(C(N)(F)NN)n1 + [H]	102.5
C-F	CCc1noc([C](N)NN)n1 + [F]	97.7
C-H	C[CH]c1noc(C(N)(F)NN)n1 + [H]	90.6
N-H	CCc1noc(C(N)(F)N[NH])n1 + [H]	84.8
N-H	CCc1noc(C(N)(F)[N]N)n1 + [H]	84.6
C-N	CCc1noc([C](F)NN)n1 + [NH2]	84.0
C-C	[CH3] + [CH2]c1noc(C(N)(F)NN)n1	82.2
N-N	CCc1noc(C([NH])(N)F)n1 + [NH2]	70.8
C-N	CCc1noc([C](N)F)n1 + [NH]N	63.3

### CCc1noc(O)n1

bond	radicals formed	bond dissociation enthalpy (kcal/mol)
C-O	CCc1n[c]on1 + [OH]	122.3
C-C	[CH2]C + Oc1n[c]no1	112.2
C-H	[CH2]Cc1noc(O)n1 + [H]	102.4
C-H	C[CH]c1noc(O)n1 + [H]	90.3
O-H	CCc1noc([O])n1 + [H]	88.4
C-C	[CH3] + [CH2]c1noc(O)n1	81.9

### CCc1noc2c1CC2

bond	radicals formed	bond dissociation enthalpy (kcal/mol)
C-C	[CH2]C + [c]1noc2c1CC2	107.4
C-H	[CH2]Cc1noc2c1CC2 + [H]	102.0
C-H	CCc1noc2c1[CH]C2 + [H]	97.4
C-H	CCc1noc2c1C[CH]2 + [H]	92.7
C-H	C[CH]c1noc2c1CC2 + [H]	89.5
C-C	[CH3] + [CH2]c1noc2c1CC2	80.7